A distorted molecule: computed positions (Å) and forces (eV/Å, ±0.009); atoms in the order of the SMILES, hydrogens last

N#Cc1ccc(-c2cccc(/C=C\CCl)c2)cc1

Energy above the relaxed shape: 0.487 eV

30
positions, forces
N -0.200 -6.544 1.117 0.443 3.008 -0.208
C -0.019 -5.374 1.013 -0.473 -3.510 0.165
C 0.212 -3.982 0.850 -2.030 -0.002 -0.285
C -0.852 -3.139 0.506 -0.828 -0.602 -0.037
C -0.665 -1.781 0.383 0.193 -0.279 0.005
C 0.582 -1.225 0.568 1.609 -0.037 0.054
C 0.797 0.242 0.378 1.237 -1.290 1.392
C 1.758 0.885 1.166 1.062 0.576 0.789
C 2.019 2.257 1.006 -1.015 -0.438 -0.644
C 1.256 2.976 0.058 1.377 0.341 0.880
C 0.312 2.320 -0.722 0.933 0.093 0.984
C -0.421 3.096 -1.654 -2.262 1.246 -2.487
C -1.755 2.999 -1.912 -0.010 -0.809 1.084
C -2.712 2.127 -1.111 -1.139 1.385 -1.658
Cl -3.180 0.647 -2.045 0.126 0.065 0.128
C 0.121 0.956 -0.562 -1.109 0.011 -0.784
C 1.670 -2.101 0.887 -0.299 1.835 -0.144
C 1.440 -3.448 1.042 2.071 0.411 0.151
H -1.855 -3.541 0.334 0.458 -0.023 0.143
H -1.482 -1.150 0.139 -0.669 0.366 -0.189
H 2.353 0.341 1.935 -0.715 0.329 -0.750
H 2.765 2.753 1.611 -0.030 -0.015 -0.011
H 1.458 4.062 -0.054 -0.343 -0.868 -0.062
H 0.090 3.835 -2.293 0.053 -0.402 0.593
H -2.259 3.578 -2.670 0.346 0.218 -0.166
H -2.297 1.813 -0.200 0.432 -0.467 1.169
H -3.694 2.661 -0.953 1.193 -0.539 -0.041
H -0.594 0.434 -1.187 0.058 0.132 -0.115
H 2.685 -1.667 1.006 -0.844 -0.517 -0.114
H 2.273 -4.089 1.260 0.174 -0.221 0.159